## Calculated reaction enthalpies from bond strengths (isolated molecules, 298.15 K, bond dissociation enthalpies in kJ/mol, machine-learned potential, ±3 kJ/mol)

CC(=O)OCC=CC(=O)COC(C)=O + [H][H] → CC(=O)OCC=CC=O + COC(C)=O; broken C-C in CC(=O)OCC=CC(=O)COC(C)=O 341.4, H-H in [H][H] 435.4; formed C-H in CC(=O)OCC=CC=O 378.5, C-H in COC(C)=O 415.7; ΔH 776.8 - 794.2 = -17.4 kJ/mol

CC(=O)OCC=CC(=O)CS(C)(=O)=O + CCl → CC=CC(=O)CS(C)(=O)=O + CC(=O)OCCl; broken C-C in CC(=O)OCC=CC(=O)CS(C)(=O)=O 424.9, C-Cl in CCl 349.7; formed C-C in CC=CC(=O)CS(C)(=O)=O 431.7, C-Cl in CC(=O)OCCl 338.4; ΔH 774.6 - 770.1 = 4.5 kJ/mol

CC(C)(C)CC(=O)C=CCC(F)(F)F + N → CC(C)(C)CN + O=CC=CCC(F)(F)F; broken C-C in CC(C)(C)CC(=O)C=CCC(F)(F)F 349.9, N-H in N 448.6; formed C-N in CC(C)(C)CN 360.2, C-H in O=CC=CCC(F)(F)F 379.5; ΔH 798.5 - 739.7 = 58.8 kJ/mol